Heats of reaction, calculated (isolated molecules, 298.15 K, from a machine-learned potential, ±0.04 eV)

reaction: type; ΔH (eV); ΔG (eV); log10 K
C=Cc1cc(OC(C)=O)ccc1C(C)C + nitric acid (O[N+](=O)[O-]) = C=Cc1c(C(C)C)ccc(OC(C)=O)c1[N+](=O)[O-] + water (O): nitration of the aromatic ring with nitric acid; -1.057; -0.994; 16.8
C=Cc1oc(CN)cc1NC(C)=O + chlorine (ClCl) = C=Cc1oc(CN)cc1NC(=O)CCl + hydrogen chloride (Cl): chlorination of a saturated carbon; -1.175; -1.119; 18.9